# Bond strengths of C=CCC=CCCC (computed, isolated molecules, 298.15 K, machine-learned potential, ±1.9 kJ/mol)

| bond | radicals formed | bond dissociation enthalpy (kJ/mol) |
| --- | --- | --- |
| C-C | [CH2]C=CCC=C + ethyl radical, [CH2]C | 310 |
| C-H | C=C[CH]C=CCCC + hydrogen atom, [H] | 315 |
| C-H | C=CCC=C[CH]CC + hydrogen atom, [H] | 357 |
| C-C | vinyl radical, [CH]=C + [CH2]C=CCCC | 359 |
| C-C | allyl radical, [CH2]C=C + [CH]=CCCC | 361 |
| C-C | [CH2]CC=CCC=C + methyl radical, [CH3] | 376 |
| C-H | C=CCC=CC[CH]C + hydrogen atom, [H] | 414 |
| C-C | [CH]=CCC=C + [CH2]CC | 422 |
| C-H | [CH2]CCC=CCC=C + hydrogen atom, [H] | 424 |
| C-H | C=[C]CC=CCCC + hydrogen atom, [H] | 451 |
| C-H | C=CCC=[C]CCC + hydrogen atom, [H] | 454 |
| C-H | C=CC[C]=CCCC + hydrogen atom, [H] | 455 |
| C-H | [CH]=CCC=CCCC + hydrogen atom, [H] | 465 |